# Tautomeric equilibria (computed, isolated molecules, 298.15 K, ±1.6 kJ/mol)

tautomer A: tautomer B | ΔH (A to B) (kJ/mol) | ΔG (A to B) (kJ/mol)
- NCC(N)C(=O)OCF: NCC(N)=C(O)OCF | 84.2 | 85.7
- NCC(N)C(=O)OCF: NC=C(N)C(O)OCF | 69.3 | 70.2
- NCC(N)C(=O)OCF: N=CC(N)C(O)OCF | 68.0 | 71.2
- NCC(N)C(=O)OCF: N=C(CN)C(O)OCF | 68.1 | 70.9
- CN(CF)C(=O)CO: CN(CF)C(O)=CO | 94.5 | 96.6
- CN(CF)C(=O)CO: CN(CF)C(O)C=O | 69.8 | 71.5
- CCc1ncn[nH]1: CC=C1N=CNN1 | 142.7 | 142.3
- CCc1ncn[nH]1: CCc1nnc[nH]1 | 25.0 | 24.5
- CCc1ncn[nH]1: CCc1nc[nH]n1 | 0.6 | 0.6
- CC=CC=CC=O: C=CC=CC=CO | 39.7 | 41.2
- CC=CC=CC=O: C=CC=CCC=O | 28.5 | 26.8
- CN(CCC(=O)O)N=O: CN(CC=C(O)O)N=O | 82.1 | 85.1
- COCCCCC(C)=O: COCCCC=C(C)O | 26.0 | 33.4
- COCCCCC(C)=O: C=C(O)CCCCOC | 55.3 | 63.0
- CC(=O)OCCC1CC1: C=C(O)OCCC1CC1 | 106.9 | 109.2
- CC(O)(O)CC(=O)O: CC(O)(O)C=C(O)O | 95.5 | 94.6